Bonds broken and formed (calculated, isolated molecules, 298.15 K, bond dissociation enthalpies in kJ/mol, from a machine-learned potential, ±2 kJ/mol)

COc1cccnc1C(N)=O + Cl (hydrogen chloride) -> CCl (chloromethane) + NC(=O)c1ncccc1O: ΔH -70.4 kJ/mol
  broken: C-O in COc1cccnc1C(N)=O 286.2, Cl-H in Cl (hydrogen chloride) 431.1
  formed: C-Cl in CCl (chloromethane) 349.7, O-H in NC(=O)c1ncccc1O 438.0

COc1cccnc1OC(C)=O + F (hydrogen fluoride) -> CF (fluoromethane) + COc1cccnc1OC=O: ΔH 91.2 kJ/mol
  broken: C-C in COc1cccnc1OC(C)=O 393.2, F-H in F (hydrogen fluoride) 570.3
  formed: C-F in CF (fluoromethane) 461.5, C-H in COc1cccnc1OC=O 410.8

COc1ncccc1Br + OO (hydrogen peroxide) -> Oc1ncccc1Br + COO (methyl hydroperoxide): ΔH -17.2 kJ/mol
  broken: C-O in COc1ncccc1Br 437.4, O-O in OO (hydrogen peroxide) 209.5
  formed: C-O in Oc1ncccc1Br 479.8, O-O in COO (methyl hydroperoxide) 184.3

COc1ncccc1C#N + Cl (hydrogen chloride) -> N#Cc1cccnc1OCCl + [H][H] (hydrogen): ΔH 66.0 kJ/mol
  broken: C-H in COc1ncccc1C#N 415.3, Cl-H in Cl (hydrogen chloride) 431.1
  formed: C-Cl in N#Cc1cccnc1OCCl 345.0, H-H in [H][H] (hydrogen) 435.4